## Conformers, calculated (isolated molecules, atoms numbered as in the SMILES, hydrogens last, from a machine-learned potential, ±0.4 kJ/mol)

### C[C@H](/C=C/N1[C@@H](N)[C@H]1F)[C@@H]1CCCCSN1

conformer	shape	relative energy (kJ/mol)
1	C1-C2-C3-C4 132°; C3-C4-N5-C6 116°; N5-C6-N7-H24 44°; C1-C2-C10-C11 -55°	0.0
2	C1-C2-C3-C4 126°; C3-C4-N5-C6 -40°; N5-C6-N7-H24 160°; C1-C2-C10-C11 -167°	6.8
3	C1-C2-C3-C4 -21°; C3-C4-N5-C6 -47°; N5-C6-N7-H24 44°; C1-C2-C10-C11 -170°	9.0
4	C1-C2-C3-C4 -105°; C3-C4-N5-C6 -47°; N5-C6-N7-H24 44°; C1-C2-C10-C11 -54°	12.8
5	C1-C2-C3-C4 123°; C3-C4-N5-C6 -151°; N5-C6-N7-H24 -75°; C1-C2-C10-C11 -58°	13.0

### CC(C)(C)[C@]1(NN)CCCS[C@H](NC=O)[C@H]1C(F)F

conformer	shape	relative energy (kJ/mol)
1	C1-C2-C5-N6 172°; C2-C5-N6-N7 -83°; C5-N6-N7-H30 150°; S11-C12-N13-C14 88°; C12-N13-C14-O15 -1°	0.0
2	C1-C2-C5-N6 -45°; C2-C5-N6-N7 -168°; C5-N6-N7-H30 -141°; S11-C12-N13-C14 87°; C12-N13-C14-O15 0°	4.2
3	C1-C2-C5-N6 49°; C2-C5-N6-N7 169°; C5-N6-N7-H30 -109°; S11-C12-N13-C14 155°; C12-N13-C14-O15 10°	5.1
4	C1-C2-C5-N6 42°; C2-C5-N6-N7 52°; C5-N6-N7-H30 -98°; S11-C12-N13-C14 160°; C12-N13-C14-O15 12°	11.5
5	C1-C2-C5-N6 -79°; C2-C5-N6-N7 52°; C5-N6-N7-H30 142°; S11-C12-N13-C14 79°; C12-N13-C14-O15 -168°	13.3